Conformers (computed, gas phase, atoms numbered as in the SMILES, hydrogens last, ±0.1 kcal/mol)

**FC(F)(S)c1nnno1**

{"conformer": "1", "shape": "F1-C2-S4-H10 175°; F1-C2-C5-N6 170°", "delta_e_kcal_per_mol": 0.00}
{"conformer": "2", "shape": "F1-C2-S4-H10 65°; F1-C2-C5-N6 30°", "delta_e_kcal_per_mol": 0.98}

10
FC(F)(S)c1nnno1 conformer 1, 0.00 kcal/mol
F -1.4912 -1.3165 0.8491
C -0.4283 -0.5042 0.9717
F -0.7127 0.4089 1.9167
S 0.9810 -1.5317 1.4296
C -0.1993 0.2216 -0.3282
N 0.6180 1.2085 -0.5013
N 0.5073 1.4765 -1.8499
N -0.2992 0.7169 -2.4191
O -0.8178 -0.1708 -1.4205
H 1.8421 -0.5092 1.3520

10
FC(F)(S)c1nnno1 conformer 2, 0.98 kcal/mol
F -1.1598 -1.2178 1.0670
C 0.0232 -0.7205 0.6701
F 0.7629 -1.7665 0.2457
S 0.8523 0.1729 1.9950
C -0.2076 0.2122 -0.4901
N -1.2635 0.9246 -0.7035
N -0.9468 1.6157 -1.8576
N 0.1914 1.3361 -2.2795
O 0.7519 0.3793 -1.3786
H 0.9959 -0.9361 2.7316

**FC(F)/C(=N/[C@@]12CCCS[C@@H]1CCNC2)c1cccnn1**

{"conformer": "1", "shape": "F1-C2-C4-N5 131°; C4-N5-C6-C7 -158°; C2-C4-C16-C17 -59°", "delta_e_kcal_per_mol": 0.00}
{"conformer": "2", "shape": "F1-C2-C4-N5 113°; C4-N5-C6-C7 40°; C2-C4-C16-C17 58°", "delta_e_kcal_per_mol": 2.66}
{"conformer": "3", "shape": "F1-C2-C4-N5 132°; C4-N5-C6-C7 88°; C2-C4-C16-C17 -66°", "delta_e_kcal_per_mol": 2.88}
{"conformer": "4", "shape": "F1-C2-C4-N5 -129°; C4-N5-C6-C7 81°; C2-C4-C16-C17 83°; hydrogen bond N14-H···N21 2.21 Å", "delta_e_kcal_per_mol": 4.29}
{"conformer": "5", "shape": "F1-C2-C4-N5 139°; C4-N5-C6-C7 84°; C2-C4-C16-C17 -47°", "delta_e_kcal_per_mol": 4.35}

**FC(F)/C(=N/[C@@]12CCCS[C@H]1CCNC2)c1cccnn1**

{"conformer": "1", "shape": "F1-C2-C4-N5 116°; C4-N5-C6-C7 37°; C2-C4-C16-C17 64°; N5 on C6 axial; C15 on C6 equatorial; C12 on C11 equatorial; N5 on C6 axial; C7 on C6 equatorial; S10 on C11 equatorial", "delta_e_kcal_per_mol": 0.00}
{"conformer": "2", "shape": "F1-C2-C4-N5 128°; C4-N5-C6-C7 91°; C2-C4-C16-C17 -67°", "delta_e_kcal_per_mol": 4.39}
{"conformer": "3", "shape": "F1-C2-C4-N5 110°; C4-N5-C6-C7 39°; C2-C4-C16-C17 56°", "delta_e_kcal_per_mol": 6.05}
{"conformer": "4", "shape": "F1-C2-C4-N5 115°; C4-N5-C6-C7 41°; C2-C4-C16-C17 60°", "delta_e_kcal_per_mol": 6.29}

**FC(F)/C(=N\[C@@]12CCCS[C@H]1CCNC2)c1cccnn1**

{"conformer": "1", "shape": "F1-C2-C4-N5 76°; C4-N5-C6-C7 80°; C2-C4-C16-C17 -177°; N5 on C6 axial; C15 on C6 equatorial; C12 on C11 equatorial; N5 on C6 axial; C7 on C6 equatorial; S10 on C11 equatorial", "delta_e_kcal_per_mol": 0.00}
{"conformer": "2", "shape": "F1-C2-C4-N5 36°; C4-N5-C6-C7 48°; C2-C4-C16-C17 -162°; N5 on C6 axial; C15 on C6 equatorial; C12 on C11 equatorial; N5 on C6 axial; C7 on C6 equatorial; S10 on C11 equatorial", "delta_e_kcal_per_mol": 0.46}
{"conformer": "3", "shape": "F1-C2-C4-N5 -39°; C4-N5-C6-C7 80°; C2-C4-C16-C17 -177°; N5 on C6 axial; C15 on C6 equatorial; C12 on C11 equatorial; N5 on C6 axial; C7 on C6 equatorial; S10 on C11 equatorial", "delta_e_kcal_per_mol": 0.66}
{"conformer": "4", "shape": "F1-C2-C4-N5 34°; C4-N5-C6-C7 52°; C2-C4-C16-C17 -161°", "delta_e_kcal_per_mol": 4.98}
{"conformer": "5", "shape": "F1-C2-C4-N5 -145°; C4-N5-C6-C7 68°; C2-C4-C16-C17 51°; N5 on C6 axial; C15 on C6 equatorial; C12 on C11 equatorial; N5 on C6 axial; C7 on C6 equatorial; S10 on C11 equatorial", "delta_e_kcal_per_mol": 6.49}

**FC(F)/C(=N\[C@@H]1CC[C@@H]1Cl)C1CCCCC1**

{"conformer": "1", "shape": "F1-C2-C4-N5 61°; C4-N5-C6-C7 164°; C2-C4-C11-C12 77°; C4 on C11 equatorial", "delta_e_kcal_per_mol": 0.00}
{"conformer": "2", "shape": "F1-C2-C4-N5 50°; C4-N5-C6-C7 160°; C2-C4-C11-C12 167°; C4 on C11 axial", "delta_e_kcal_per_mol": 1.02}
{"conformer": "3", "shape": "F1-C2-C4-N5 -80°; C4-N5-C6-C7 -84°; C2-C4-C11-C12 167°; C4 on C11 equatorial", "delta_e_kcal_per_mol": 1.17}
{"conformer": "4", "shape": "F1-C2-C4-N5 174°; C4-N5-C6-C7 163°; C2-C4-C11-C12 66°; C4 on C11 equatorial", "delta_e_kcal_per_mol": 1.64}

**FC(F)/C(=N\[C@@H]1CC[C@H]1Cl)C1CCCCC1**

{"conformer": "1", "shape": "F1-C2-C4-N5 -158°; C4-N5-C6-C7 -159°; C2-C4-C11-C12 146°; C4 on C11 equatorial", "delta_e_kcal_per_mol": 0.00}
{"conformer": "2", "shape": "F1-C2-C4-N5 -82°; C4-N5-C6-C7 -102°; C2-C4-C11-C12 168°; C4 on C11 equatorial", "delta_e_kcal_per_mol": 0.81}
{"conformer": "3", "shape": "F1-C2-C4-N5 85°; C4-N5-C6-C7 -157°; C2-C4-C11-C12 -175°; C4 on C11 axial", "delta_e_kcal_per_mol": 1.03}
{"conformer": "4", "shape": "F1-C2-C4-N5 -56°; C4-N5-C6-C7 -59°; C2-C4-C11-C12 73°; C4 on C11 equatorial", "delta_e_kcal_per_mol": 1.37}
{"conformer": "5", "shape": "F1-C2-C4-N5 -92°; C4-N5-C6-C7 -90°; C2-C4-C11-C12 -48°; C4 on C11 equatorial", "delta_e_kcal_per_mol": 2.39}